**Geometry (calculated, isolated molecules, Å, at the energy minimum)**

**NC(=O)[C@@H](O)C(=O)OCC1CC1, C7H11NO4**

Rotational constants (GHz): 1.654, 0.499, 0.490

23
C7H11NO4
C -2.0449 -2.5319 1.1215
C 0.9252 2.4409 -1.3619
H 0.2630 -1.6507 2.1046
C 0.2911 -1.4751 1.0320
C 1.7731 1.6395 -0.3553
O 0.4726 3.5166 -1.0142
H -2.7122 -3.1054 0.4983
C -2.2387 -1.0448 1.1935
H 1.0044 -2.1504 0.5644
H 1.2691 3.1080 0.7119
H 1.0334 0.9395 -2.7255
N 0.7876 1.9061 -2.5865
H 2.7789 1.5570 -0.7815
C 1.2659 0.2060 -0.2705
H -2.0264 -0.5545 2.1318
H -1.7100 -3.0386 2.0148
O 1.7993 2.3085 0.8568
O 1.3111 -0.5333 -1.2313
O 0.7959 -0.1220 0.9170
H 0.1892 2.3762 -3.2406
H -1.1117 -1.5714 -0.6406
H -3.0441 -0.6090 0.6237
C -1.0718 -1.6111 0.4377

**CC(=O)CSSCC1CC1, C7H12OS2**

Rotational constants (GHz): 1.384, 0.694, 0.593

22
C7H12OS2
C -1.2577 0.2064 -1.3237
C 0.0111 1.5570 -3.1277
H 0.9332 0.9809 -3.2067
S 1.5443 -0.8877 -0.9050
S -0.3113 -1.3208 -1.6054
H 0.5907 -1.6338 3.4205
H 0.2199 2.5962 -3.3622
H -1.1666 -1.6001 1.6336
C 0.6115 -0.2754 1.6677
C 1.4641 -1.2238 0.8785
O -0.3286 2.3370 -0.9024
H 1.1433 -2.2557 1.0230
C -0.8042 -0.6508 2.0010
H -1.5546 0.2856 -0.2831
H 2.5114 -1.1504 1.1829
C -0.5024 1.4589 -1.7177
H 0.8022 0.7737 1.4862
H 0.2236 0.1034 3.8249
H -2.1407 0.0950 -1.9577
C 0.2486 -0.6697 3.0730
H -1.5389 0.1393 2.0377
H -0.6987 1.1348 -3.8375

**O=[N+]([O-])C[C@@H](c1cnno1)c1cccc2ccccc12, C14H11N3O3**

Rotational constants (GHz): 0.409, 0.315, 0.222

31
C14H11N3O3
H 1.6854 0.6830 -3.1939
H -1.3710 -2.0508 -1.0617
N -2.1303 -1.6067 -3.0276
C -0.4294 0.2781 0.9391
N 2.9026 1.0494 -1.5553
H 2.4212 -2.1344 2.0380
O 4.0055 0.5307 -1.4990
H -3.2391 2.1832 1.2199
C -2.4383 1.5185 1.5109
H 0.2605 1.4426 -1.3970
H 0.7031 -1.4487 3.6727
N -1.9063 -0.7392 -3.8991
C 0.5089 0.3802 -1.4149
C 1.6216 -1.4685 1.7477
O -0.8729 0.1342 -3.3943
C -2.3748 1.0363 2.8344
O 2.6208 2.1660 -1.1549
C -1.3252 -1.4177 -1.9267
C 0.5776 -0.1316 0.0092
C -1.4927 1.1498 0.5882
H -1.5739 1.5304 -0.4196
C -0.5588 -0.3307 -2.1836
H 2.3452 -1.3038 -0.2633
C 1.5702 -0.9874 0.4204
C 1.8090 0.2574 -2.2004
C -1.3625 0.1902 3.2034
H 2.1729 -0.7605 -2.2856
C 0.6713 -1.0881 2.6533
H -1.3026 -0.1875 4.2155
C -0.3730 -0.2094 2.2722
H -3.1251 1.3348 3.5522

**C#CC[C@@H](C=C)N/C=C/C1CC1, C11H15N**

Rotational constants (GHz): 1.298, 0.476, 0.375

27
C11H15N
C 0.5047 -0.3735 1.3881
C -0.3695 -2.6682 -1.4219
C -0.0736 -1.3363 -0.7950
C 0.1960 3.3465 1.7285
H 0.2155 3.5131 0.6614
H -0.6331 -4.7465 -1.3083
H 1.2461 0.3395 -1.1290
H 0.5717 1.6626 3.1060
H 0.8244 4.0079 2.3051
H -0.2759 -3.8927 0.2933
C 0.9138 -0.5401 -1.6806
C -0.0349 0.8379 1.1942
C -0.2346 0.2039 -3.9662
H 1.7912 -1.1612 -1.8721
H 1.1736 -2.1313 0.6443
C -0.4210 -3.8311 -0.7758
H -0.5767 1.0657 0.2827
H -0.5459 -2.6372 -2.4908
H -1.9403 2.7453 1.6796
N 0.4061 -1.4849 0.5559
C -1.0967 2.8868 2.3391
C 0.0505 1.9198 2.1933
C 0.3134 -0.1256 -2.9439
H -1.0072 -0.7682 -0.7496
H -0.7002 0.5046 -4.8716
H 1.0480 -0.5724 2.3041
H -1.3455 3.2356 3.3294

**O=CC[C@@H](O)c1ccc([N+](=O)[O-])cc1, C9H9NO4**

Rotational constants (GHz): 2.440, 0.282, 0.263

23
C9H9NO4
H 1.4380 2.0740 -0.3268
H -1.0860 2.6621 -1.7777
C 0.5164 2.3216 0.2093
H 0.5931 -2.7779 -1.8194
C -0.6406 1.4860 -0.3341
O 0.3930 -4.5020 1.6330
C 0.2979 -2.1340 -1.0062
C -0.3672 0.0177 -0.1381
C 0.0154 -0.7882 -1.2071
C 0.1923 -2.6521 0.2736
H -1.5468 1.7475 0.2232
H 0.7057 2.1020 1.2636
N 0.4884 -4.0728 0.4922
H -0.2703 -2.3234 2.3349
O 0.8132 -4.7405 -0.4783
H 1.0429 4.4548 0.5275
C -0.1906 -1.8759 1.3572
H 0.0784 -0.3597 -2.1953
C 0.2828 3.7990 0.0720
H -0.7860 0.0813 1.9702
O -0.8313 1.7359 -1.7100
C -0.4711 -0.5360 1.1386
O -0.6675 4.2807 -0.5023